Distorted molecules, computed positions (Å) and forces (eV/Å, ±0.009). Atoms in the order of the SMILES, hydrogens last

**C=CC[C@H](N)C(=O)NCC(F)F**

Energy above the relaxed shape: 7.444 eV

Positions:
C1 2.952 -0.135 2.566
C2 2.586 0.397 1.282
C3 1.715 -0.066 0.345
C4 0.684 0.978 0.015
N5 -0.093 1.266 1.279
C6 -0.315 0.579 -1.085
O7 0.205 0.381 -2.289
N8 -1.550 0.173 -0.670
C9 -2.604 -0.321 -1.546
C10 -2.344 -1.887 -1.960
F11 -2.432 -2.381 -0.550
F12 -3.141 -2.182 -2.616
H13 3.696 0.213 3.154
H14 2.163 -1.035 2.951
H15 3.147 1.238 1.127
H16 1.090 -0.777 0.833
H17 1.950 -0.416 -0.490
H18 1.052 1.951 -0.303
H19 -0.634 2.346 1.374
H20 0.590 1.336 2.228
H21 -1.572 0.219 0.403
H22 -2.407 0.166 -2.432
H23 -3.529 -0.167 -1.227
H24 -1.234 -1.927 -2.161

Forces:
C1 -6.841 -2.800 -4.676
C2 5.067 -1.105 7.377
C3 -6.447 1.512 3.994
C4 -2.454 2.925 0.946
N5 -0.161 3.427 3.818
C6 1.888 -2.803 -3.650
O7 -2.567 1.135 4.301
N8 0.945 0.944 1.903
C9 6.011 -2.299 -0.785
C10 17.226 11.616 17.928
F11 -0.206 -1.168 -1.634
F12 -16.900 -8.770 -14.653
H13 2.004 1.195 1.721
H14 2.721 2.315 -0.831
H15 1.441 2.181 -1.118
H16 -0.455 -1.347 0.293
H17 3.184 -3.048 -6.918
H18 0.788 -0.246 -0.445
H19 2.247 -3.969 -0.987
H20 -2.029 -0.450 -3.579
H21 -0.418 -0.158 -2.039
H22 -0.057 1.385 -2.176
H23 -3.843 0.475 1.715
H24 -1.143 -0.948 -0.505

**CC#Cc1ccc(B(O)O)s1**

Energy above the relaxed shape: 0.579 eV

Positions:
C1 2.054 -4.037 -1.408
C2 1.289 -2.757 -0.925
C3 0.649 -1.792 -0.523
C4 -0.019 -0.664 -0.133
C5 -1.264 -0.605 0.409
C6 -1.622 0.706 0.772
C7 -0.594 1.647 0.525
B8 -0.653 3.161 0.738
O9 0.453 3.922 0.386
O10 -1.830 3.694 1.247
S11 0.744 0.801 -0.215
H12 2.282 -3.916 -2.459
H13 1.291 -4.801 -1.287
H14 2.929 -4.148 -0.867
H15 -1.884 -1.479 0.625
H16 -2.563 1.003 1.176
H17 0.407 4.818 0.549
H18 -1.746 4.638 1.441

Forces:
C1 -3.469 2.770 -0.328
C2 0.651 -0.624 -0.237
C3 1.917 -3.128 -1.351
C4 -0.727 -0.222 0.391
C5 -1.401 -0.052 0.815
C6 1.466 0.938 -0.400
C7 -0.680 -1.508 -0.335
B8 0.049 0.900 -0.057
O9 -0.430 -3.218 -0.196
O10 0.869 0.236 -0.075
S11 0.205 2.248 0.373
H12 0.018 -0.018 -0.145
H13 0.560 -0.489 0.061
H14 1.453 -0.521 1.176
H15 0.305 0.324 -0.318
H16 -0.393 0.075 0.270
H17 -0.210 2.721 0.473
H18 -0.183 -0.437 -0.116